# Deprotonation enthalpies (calculated, gas phase, 298.15 K, from a machine-learned potential, ±0.5 kcal/mol)

## O=CCC(CF)CCCl

ion formed,atom,deprotonation enthalpy (kcal/mol)
O=C[CH-]C(CF)CCCl,C,354.6

## C=C(C)C1COC1=O

ion formed,atom,deprotonation enthalpy (kcal/mol)
C=C(C)[C-]1COC1=O,C,352.6